Geometry (calculated, gas phase, Å, at the energy minimum)

19
C7H8ClNO2
C -0.59 0.52 -1.44
C 0.21 -0.80 1.21
C 2.63 -1.20 -1.48
H -0.78 1.04 1.97
H 3.20 -1.71 -2.21
Cl 2.26 1.01 1.45
O -2.96 1.00 0.75
H -1.51 1.06 -1.63
C -0.78 0.37 1.12
O -2.54 -1.13 0.74
C 1.19 0.05 0.37
N -2.21 0.04 0.86
H 0.55 -1.11 2.19
H -0.15 -1.65 0.64
H 0.12 0.76 -2.24
H 0.19 2.00 -0.06
H -0.80 -0.55 -1.49
C -0.01 0.93 -0.10
C 1.99 -0.62 -0.63

Structure: C#C[C@]1(Cl)C[C@H]([N+](=O)[O-])[C@@H]1C

35
C13H16N4O2
H 2.47 -3.30 2.93
H -3.19 2.27 0.77
H -2.53 -1.06 -1.10
H -2.65 0.67 1.26
H -2.49 2.18 -2.21
C -1.50 1.58 -0.36
H -2.41 0.12 -2.41
C -1.83 -0.49 -1.73
H -0.83 2.77 -2.03
N 4.39 -1.94 0.50
H -0.30 1.58 1.46
H -1.55 -1.18 1.21
H -2.15 3.50 -1.10
O 2.16 1.36 -1.49
C -0.47 2.20 0.58
H -1.25 -1.19 -2.32
H -3.56 0.88 -0.25
H 4.82 -3.19 2.07
C -1.76 2.57 -1.50
O 1.65 -0.35 -2.73
C 2.73 -2.71 2.06
C 2.21 -1.26 0.25
N -0.91 0.35 -0.97
C 4.01 -2.66 1.59
C -0.05 -0.43 -0.16
N 3.51 -1.26 -0.16
H -0.85 3.17 0.92
C -0.50 -1.19 0.96
C 1.75 -1.98 1.37
C 1.27 -0.50 -0.49
H 0.02 -2.51 2.56
C -2.80 1.32 0.40
C 0.37 -1.94 1.71
H 0.48 2.36 0.07
N 1.74 0.23 -1.67

Structure: CN(c1ccc2ccnnc2c1[N+](=O)[O-])C(C)(C)C

21
C8H9ClN2O
C -1.18 -1.21 0.66
C 1.29 1.25 0.27
C -0.95 -1.46 2.12
C 1.05 0.71 -1.09
N -0.30 -0.42 -2.38
H 0.11 -1.29 2.36
H -0.09 1.03 1.96
Cl 2.42 0.18 1.20
C 1.65 0.46 -2.34
C -0.13 1.22 0.89
H -1.53 -0.75 2.72
H -1.99 0.58 -0.06
H 2.62 0.72 -2.72
H -1.23 -2.47 2.37
N 0.82 -0.23 -3.12
O -1.56 -2.08 -0.09
H 1.74 2.23 0.32
C -0.97 0.19 0.09
C -0.18 0.13 -1.17
H -1.03 -1.00 -2.74
H -0.57 2.21 0.75

Structure: CC(=O)[C@H]1C[C@@H](Cl)c2cn[nH]c21

19
C7H10O2
H -0.73 1.19 -2.29
H 0.65 2.20 -1.84
C -0.31 1.82 -1.50
C -0.13 0.99 -0.24
H -1.07 -0.24 3.37
H 2.60 -1.98 -0.96
O 1.42 -3.60 -0.83
H -0.45 -1.79 -0.30
H -2.66 -0.11 1.56
H 0.24 1.63 0.57
C 1.60 -2.41 -0.78
C -1.62 0.14 1.41
C -0.72 0.07 2.39
C 0.55 -1.42 -0.49
O -1.42 0.52 0.12
H 1.87 0.19 -0.67
C 0.84 -0.12 -0.47
H 0.33 0.27 2.27
H -0.98 2.65 -1.31

Structure: C=CO[C@H](C)/C=C/C=O

19
C7H10O2
H 0.20 -2.13 -1.86
H 3.09 1.52 1.15
H 1.57 -1.82 -0.78
C -1.89 1.64 -0.37
H -3.35 0.13 -0.66
C 0.17 -0.25 1.00
C -2.30 0.38 -0.53
O -1.55 -0.75 -0.57
H 0.20 0.21 -1.09
C 1.27 0.36 1.47
H 1.37 0.52 2.53
C -0.14 -0.58 -0.43
H -0.58 -0.59 1.71
O 2.46 0.70 -0.57
H 0.15 -2.70 -0.19
H -2.64 2.42 -0.37
H -0.86 1.92 -0.23
C 0.49 -1.90 -0.84
C 2.35 0.90 0.63

Structure: C=CO[C@H](C)/C=C\C=O

15
C3H8FNOSi
H -2.65 -0.29 0.72
H 2.73 -2.17 -0.52
C -2.21 0.69 0.57
H 0.51 -1.84 -1.33
H -0.92 1.41 -1.50
F -2.91 1.35 -0.41
C 1.32 -0.27 0.81
H 2.27 -0.25 -1.85
N -0.23 0.96 -0.91
H 1.69 -0.85 1.65
H -2.27 1.26 1.50
H 1.80 0.71 0.83
Si 1.70 -1.14 -0.83
C -0.77 0.55 0.16
O -0.08 -0.11 1.10

Structure: N=C(CF)OC[SiH3]